**Conformers, calculated (isolated molecules, atoms numbered as in the SMILES, hydrogens last, from a machine-learned potential, ±0.1 kcal/mol)**

OCC[C@@H]1C[C@@H](OC(F)(F)F)C[C@H](NO/C=N\O)CCO1

conformer  shape                                                                                                                      energy above the lowest (kcal/mol)
1          H22-O1-C2-C3 65°; O1-C2-C3-C4 179°; C2-C3-C4-C5 -180°; C5-C6-O7-C8 -144°; C6-O7-C8-F9 -61°                                 0.00
2          H22-O1-C2-C3 -40°; O1-C2-C3-C4 67°; C2-C3-C4-C5 59°; C5-C6-O7-C8 -128°; C6-O7-C8-F9 -57°; hydrogen bond O1-H···O21 1.96 Å  0.03
3          H22-O1-C2-C3 -44°; O1-C2-C3-C4 70°; C2-C3-C4-C5 68°; C5-C6-O7-C8 -105°; C6-O7-C8-F9 58°; hydrogen bond O1-H···O21 1.96 Å   0.77
4          H22-O1-C2-C3 -84°; O1-C2-C3-C4 67°; C2-C3-C4-C5 179°; C5-C6-O7-C8 -123°; C6-O7-C8-F9 62°                                   0.98
5          H22-O1-C2-C3 175°; O1-C2-C3-C4 69°; C2-C3-C4-C5 -71°; C5-C6-O7-C8 -123°; C6-O7-C8-F9 -58°                                  1.43

OCC[C@@H]1C[C@H](OCCOc2nnnn2C(F)(F)F)c2conc21

conformer  shape                                                                                                                        energy above the lowest (kcal/mol)
1          H25-O1-C2-C3 156°; O1-C2-C3-C4 -77°; C2-C3-C4-C5 62°; C5-C6-O7-C8 75°; C6-O7-C8-C9 -166°; hydrogen bond O1-H···N12 2.02 Å    0.00
2          H25-O1-C2-C3 -44°; O1-C2-C3-C4 -42°; C2-C3-C4-C5 -159°; C5-C6-O7-C8 177°; C6-O7-C8-C9 159°; hydrogen bond O1-H···N23 2.14 Å  0.94
3          H25-O1-C2-C3 -93°; O1-C2-C3-C4 46°; C2-C3-C4-C5 165°; C5-C6-O7-C8 171°; C6-O7-C8-C9 -80°                                     1.33
4          H25-O1-C2-C3 -42°; O1-C2-C3-C4 -43°; C2-C3-C4-C5 -160°; C5-C6-O7-C8 175°; C6-O7-C8-C9 139°; hydrogen bond O1-H···N23 2.12 Å  2.19
5          H25-O1-C2-C3 59°; O1-C2-C3-C4 69°; C2-C3-C4-C5 -71°; C5-C6-O7-C8 -170°; C6-O7-C8-C9 -70°                                     2.85

OCC[C@@H]1C[C@@H](Sc2cn[nH]c2)[C@@H](O)N1

conformer  shape                                                                                                                     energy above the lowest (kcal/mol)
1          H16-O1-C2-C3 -63°; O1-C2-C3-C4 66°; C2-C3-C4-C5 180°; C5-C6-S7-C8 -176°; C6-S7-C8-C9 96°                                  0.00
2          H16-O1-C2-C3 66°; O1-C2-C3-C4 62°; C2-C3-C4-C5 -76°; C5-C6-S7-C8 -175°; C6-S7-C8-C9 102°                                  0.25
3          H16-O1-C2-C3 55°; O1-C2-C3-C4 -65°; C2-C3-C4-C5 -174°; C5-C6-S7-C8 40°; C6-S7-C8-C9 81°; hydrogen bond O1-H···N15 2.10 Å  1.26
4          H16-O1-C2-C3 63°; O1-C2-C3-C4 177°; C2-C3-C4-C5 -178°; C5-C6-S7-C8 31°; C6-S7-C8-C9 67°                                   1.42
5          H16-O1-C2-C3 -61°; O1-C2-C3-C4 179°; C2-C3-C4-C5 -179°; C5-C6-S7-C8 31°; C6-S7-C8-C9 66°                                  1.56

OCC[C@@H]1C[C@@H](Sc2cn[nH]c2)[C@H](O)N1

conformer  shape                                                                                                                                                        energy above the lowest (kcal/mol)
1          H16-O1-C2-C3 -34°; O1-C2-C3-C4 -64°; C2-C3-C4-C5 171°; C5-C6-S7-C8 -177°; C6-S7-C8-C9 76°; hydrogen bond O1-H···O14 2.07 Å; hydrogen bond N15-H···O1 2.24 Å  0.00
2          H16-O1-C2-C3 -32°; O1-C2-C3-C4 68°; C2-C3-C4-C5 59°; C5-C6-S7-C8 -61°; C6-S7-C8-C9 88°; hydrogen bond O1-H···N15 1.94 Å                                      0.51
3          H16-O1-C2-C3 51°; O1-C2-C3-C4 -66°; C2-C3-C4-C5 -178°; C5-C6-S7-C8 -69°; C6-S7-C8-C9 96°; hydrogen bond O1-H···N15 2.04 Å                                    1.01
4          H16-O1-C2-C3 176°; O1-C2-C3-C4 178°; C2-C3-C4-C5 -179°; C5-C6-S7-C8 -177°; C6-S7-C8-C9 -177°                                                                 1.17
5          H16-O1-C2-C3 -170°; O1-C2-C3-C4 -58°; C2-C3-C4-C5 -60°; C5-C6-S7-C8 56°; C6-S7-C8-C9 90°                                                                     1.28

OCC[C@@H]1C[C@H](Sc2cn[nH]c2)[C@@H](O)N1

conformer  shape                                                                                                                      energy above the lowest (kcal/mol)
1          H16-O1-C2-C3 50°; O1-C2-C3-C4 -65°; C2-C3-C4-C5 -176°; C5-C6-S7-C8 -59°; C6-S7-C8-C9 91°; hydrogen bond O1-H···N15 2.05 Å  0.00
2          H16-O1-C2-C3 51°; O1-C2-C3-C4 -70°; C2-C3-C4-C5 174°; C5-C6-S7-C8 -54°; C6-S7-C8-C9 92°; hydrogen bond O1-H···N15 1.96 Å   1.48
3          H16-O1-C2-C3 174°; O1-C2-C3-C4 -74°; C2-C3-C4-C5 -179°; C5-C6-S7-C8 59°; C6-S7-C8-C9 74°; hydrogen bond N15-H···O1 2.13 Å  2.90
4          H16-O1-C2-C3 -63°; O1-C2-C3-C4 180°; C2-C3-C4-C5 -179°; C5-C6-S7-C8 179°; C6-S7-C8-C9 -79°                                 3.12
5          H16-O1-C2-C3 69°; O1-C2-C3-C4 63°; C2-C3-C4-C5 -174°; C5-C6-S7-C8 176°; C6-S7-C8-C9 -179°                                  3.28

OCC[C@@H]1C[C@H](Sc2cn[nH]c2)[C@H](O)N1

conformer  shape                                                                                                                                                       energy above the lowest (kcal/mol)
1          H16-O1-C2-C3 -28°; O1-C2-C3-C4 -68°; C2-C3-C4-C5 165°; C5-C6-S7-C8 171°; C6-S7-C8-C9 81°; hydrogen bond O1-H···O14 2.17 Å; hydrogen bond N15-H···O1 2.18 Å  0.00
2          H16-O1-C2-C3 44°; O1-C2-C3-C4 -70°; C2-C3-C4-C5 176°; C5-C6-S7-C8 -175°; C6-S7-C8-C9 -92°; hydrogen bond O1-H···N15 1.98 Å                                  0.59
3          H16-O1-C2-C3 44°; O1-C2-C3-C4 -71°; C2-C3-C4-C5 176°; C5-C6-S7-C8 -39°; C6-S7-C8-C9 -83°; hydrogen bond O1-H···N15 1.98 Å                                   1.20
4          H16-O1-C2-C3 -42°; O1-C2-C3-C4 73°; C2-C3-C4-C5 73°; C5-C6-S7-C8 75°; C6-S7-C8-C9 83°; hydrogen bond O1-H···N15 1.96 Å                                      1.52
5          H16-O1-C2-C3 -179°; O1-C2-C3-C4 -60°; C2-C3-C4-C5 -63°; C5-C6-S7-C8 -40°; C6-S7-C8-C9 97°                                                                   2.57